# Bond dissociation enthalpy by substituent, computed (gas phase, 298.15 K, ±0.018 eV)

| substituent | molecule | product | bond dissociation enthalpy (eV) |
| --- | --- | --- | --- |
| bromo | CCCCCBr | C[CH]CCCBr + [H] | 4.271 |
| acetoxy | CCCCCOC(C)=O | C[CH]CCCOC(C)=O + [H] | 4.275 |
| carbamoyl | CCCCCC(N)=O | C[CH]CCCC(N)=O + [H] | 4.275 |
| nitro | CCCCC[N+](=O)[O-] | C[CH]CCC[N+](=O)[O-] + [H] | 4.276 |
| mercapto | CCCCCS | C[CH]CCCS + [H] | 4.276 |
| methylsulfonyl | CCCCCS(C)(=O)=O | C[CH]CCCS(C)(=O)=O + [H] | 4.276 |
| acetamido | CCCCCNC(C)=O | C[CH]CCCNC(C)=O + [H] | 4.278 |
| tert-butyl | CCCCCC(C)(C)C | C[CH]CCCC(C)(C)C + [H] | 4.278 |
| cyclopropyl | CCCCCC1CC1 | C[CH]CCCC1CC1 + [H] | 4.278 |
| isopropyl | CCCCCC(C)C | C[CH]CCCC(C)C + [H] | 4.279 |
| H | CCCCC | C[CH]CCC + [H] | 4.279 |
| ethyl | CCCCCCC | C[CH]CCCCC + [H] | 4.279 |
| dimethylamino | CCCCCN(C)C | C[CH]CCCN(C)C + [H] | 4.279 |
| methylthio | CCCCCSC | C[CH]CCCSC + [H] | 4.280 |
| vinyl | C=CCCCCC | C=CCCC[CH]C + [H] | 4.280 |
| ethynyl | C#CCCCCC | C#CCCC[CH]C + [H] | 4.280 |
| formyl | CCCCCC=O | C[CH]CCCC=O + [H] | 4.281 |
| fluoro | CCCCCF | C[CH]CCCF + [H] | 4.281 |
| chloro | CCCCCCl | C[CH]CCCCl + [H] | 4.282 |
| trifluoromethyl | CCCCCC(F)(F)F | C[CH]CCCC(F)(F)F + [H] | 4.286 |
| methoxy | CCCCCOC | C[CH]CCCOC + [H] | 4.286 |
| cyano | CCCCCC#N | C[CH]CCCC#N + [H] | 4.288 |
| methoxycarbonyl | CCCCCC(=O)OC | C[CH]CCCC(=O)OC + [H] | 4.289 |
| acetyl | CCCCCC(C)=O | C[CH]CCCC(C)=O + [H] | 4.291 |
| carboxy | CCCCCC(=O)O | C[CH]CCCC(=O)O + [H] | 4.291 |